Computed enthalpies of isomers (gas phase, 298.15 K)

**C11H17ClSi (±2 kJ/mol)**

isomer	ΔH relative to the lowest isomer listed (kJ/mol)
Cc1c(Cl)cccc1C[Si](C)(C)C	0.0
C[Si](C)(C)Cc1cccc(CCl)c1	5.0
C[Si](C)(C)CCc1ccc(Cl)cc1	17.2
C[Si](C)(C)C[C@H](Cl)c1ccccc1	9.2

**C11H16O4 (±1 kJ/mol)**

isomer	ΔH relative to the lowest isomer listed (kJ/mol)
C=C[C@H]1C[C@H](OC(C)=O)CC[C@H]1C(=O)O	4.7
C=C[C@H]1C[C@H](OC(C)=O)CC[C@@H]1C(=O)O	0.3
C=C[C@H]1C[C@@H](OC(C)=O)CC[C@H]1C(=O)O	5.4
C=C[C@H]1C[C@@H](OC(C)=O)CC[C@@H]1C(=O)O	0.0

**C11H22O2Si (±1 kJ/mol)**

isomer	ΔH relative to the lowest isomer listed (kJ/mol)
CC(C)(C)[C@H](O)/C=C\C(=O)[Si](C)(C)C	4.5
CC(C)(C)[C@H](O)/C=C/C(=O)[Si](C)(C)C	0.0

**C6H10BrN3 (±0.8 kJ/mol)**

isomer	ΔH relative to the lowest isomer listed (kJ/mol)
[N-]=[N+]=N[C@H]1CCC[C@@H](Br)C1	1.0
[N-]=[N+]=N[C@H]1CCC[C@H](Br)C1	0.0

**C15H20N8S (±1.4 kJ/mol)**

isomer	ΔH relative to the lowest isomer listed (kJ/mol)
c1cc(/N=N/[C@H]2CCS[C@H]3CCCN[C@H]23)cc(Nc2nc[nH]n2)n1	0.0
c1cc(/N=N/[C@H]2CCS[C@@H]3CCCN[C@@H]32)cc(Nc2nc[nH]n2)n1	13.6
c1cc(/N=N/[C@H]2CCS[C@@H]3CCCN[C@H]32)cc(Nc2nc[nH]n2)n1	10.0

**C8H14N2O2Si (±2 kJ/mol)**

isomer	ΔH relative to the lowest isomer listed (kJ/mol)
COc1ncncc1O[Si](C)(C)C	0.0
CC(=O)Nc1cc([Si](C)(C)C)no1	147.3
CC(=O)Nc1cc([Si](C)(C)C)on1	143.7
C[Si](C)(C)COC(=O)c1ccn[nH]1	103.8

**C7H11NO3S (±2 kJ/mol)**

isomer	ΔH relative to the lowest isomer listed (kJ/mol)
C=C(C)/C=N/C(=O)CS(C)(=O)=O	97.7
C#CCN(C)C(=O)CS(C)(=O)=O	192.5
C#C[C@H]1CCOC[C@@H]1S(N)(=O)=O	204.3
C[S@](=O)[C@@H]1CC[C@H](C(N)=O)C1=O	0.0
CC#CCC(=O)NCS(C)(=O)=O	133.0
CC#CCOC(=N)CS(C)(=O)=O	222.3

**C16H16O2 (±3 kJ/mol)**

isomer	ΔH relative to the lowest isomer listed (kJ/mol)
CC(=O)Oc1cccc(Cc2ccc(C)cc2)c1	0.0
C1=C[C@H](c2ccco2)[C@@H](Oc2ccccc2)CC1	164.5
C#Cc1cccc2ccc(OCCOCC)cc12	252.7
COc1ccc(/C(C)=C/Oc2ccccc2)cc1	160.1
OCC/C=C/c1cccc(Oc2ccccc2)c1	135.5
COc1ccc(-c2cccc(C[C@H]3CO3)c2)cc1	187.5
O=C1[C@H](Cc2ccccc2)CC[C@@H]1c1ccco1	93.7
O[C@H](/C=C/Cc1ccccc1)Oc1ccccc1	122.4